Calculated bonds broken and formed (gas phase, 298.15 K, bond dissociation enthalpies in kJ/mol, ±2 kJ/mol):

CC(C)(C)c1ccsn1 + N → CN + CC(C)c1ccsn1; broken C-C in CC(C)(C)c1ccsn1 320, N-H in N 449; formed C-N in CN 352, C-H in CC(C)c1ccsn1 361; ΔH 769 - 713 = 56 kJ/mol